Conformers, calculated (gas phase, atoms numbered as in the SMILES, hydrogens last, from a machine-learned potential, ±0.4 kJ/mol)

**O=C(CCCl)c1ccc(Cl)cc1**

conformer: shape | energy above the lowest (kJ/mol)
1: O1-C2-C3-C4 1°; C2-C3-C4-Cl5 -180°; O1-C2-C6-C7 180° | 0.00
2: O1-C2-C3-C4 -16°; C2-C3-C4-Cl5 -75°; O1-C2-C6-C7 5° | 3.66
3: O1-C2-C3-C4 62°; C2-C3-C4-Cl5 69°; O1-C2-C6-C7 -161° | 5.42
4: O1-C2-C3-C4 -97°; C2-C3-C4-Cl5 -178°; O1-C2-C6-C7 180° | 7.21
5: O1-C2-C3-C4 116°; C2-C3-C4-Cl5 -58°; O1-C2-C6-C7 161° | 10.06

**O=Cc1ccncc1Br**

1: O1-C2-C3-C4 0° | 0.00
2: O1-C2-C3-C4 -179° | 10.64